# Calculated proton affinities (gas phase, 298.15 K, from a machine-learned potential, ±2 kJ/mol)

## CC(=O)Nc1nn[nH]c1C(F)F

ion formed: atom; proton affinity (kJ/mol)
CC(=[OH+])Nc1nn[nH]c1C(F)F: O; 888.6
CC(=O)Nc1n[nH+][nH]c1C(F)F: N; 839.7

## CC(=O)Nc1nn[nH]n1

CC(=[OH+])Nc1nn[nH]n1: O; 885.2
CC(=O)Nc1n[nH][nH+]n1: N; 786.4

## CC(=O)Nc1nncc(B(O)O)n1

CC(=O)Nc1nncc(B(O)O)[nH+]1: N; 904.5
CC(=O)Nc1n[nH+]cc(B(O)O)n1: N; 896.7
CC(=[OH+])Nc1nncc(B(O)O)n1: O; 894.8
CC(=O)Nc1nc(B(O)O)cn[nH+]1: N; 891.1

## CC(=O)Nc1nnco1

CC(=O)Nc1[nH+]nco1: N; 912.2
CC(=[OH+])Nc1nnco1: O; 866.5
CC(=O)Nc1n[nH+]co1: N; 864.8

## CC(=O)Nc1nnnn1C(=O)CCC(=O)OCCN

CC(=O)Nc1nnnn1C(=O)CCC(=O)OCC[NH3+]: N; 960.9
CC(=O)Nc1[nH+]nnn1C(=O)CCC(=O)OCCN: N; 927.6
CC(=[OH+])Nc1nnnn1C(=O)CCC(=O)OCCN: O; 892.4
CC(=O)Nc1nnnn1C(=O)CCC(=[OH+])OCCN: O; 881.5
CC(=O)Nc1n[nH+]nn1C(=O)CCC(=O)OCCN: N; 875.3

## CC(=O)Nc1nnnn1C=NO

CC(=O)Nc1[nH+]nnn1C=NO: N; 912.8
CC(=[OH+])Nc1nnnn1C=NO: O; 873.4
CC(=O)Nc1n[nH+]nn1C=NO: N; 859.5
CC(=O)Nc1nnnn1C=[NH+]O: N; 837.9
CC(=O)Nc1nn[nH+]n1C=NO: N; 825.5

## CC(=O)Nc1nnno1

CC(=O)Nc1[nH+]nno1: N; 854.1
CC(=[OH+])Nc1nnno1: O; 824.2

## CC(=O)Nc1noc(NN)c1S(=O)(=O)NCCO

CC(=[OH+])Nc1noc(NN)c1S(=O)(=O)NCCO: O; 920.6
CC(=O)Nc1noc(NN)c1S(=O)(=O)NCC[OH2+]: O; 895.8
CC(=O)Nc1noc(NN)c1S(=O)(=[OH+])NCCO: O; 876.2
CC(=O)Nc1noc([NH2+]N)c1S(=O)(=O)NCCO: N; 833.2

## CC(=O)Nc1noc(NN)n1

CC(=[OH+])Nc1noc(NN)n1: O; 906.7
CC(=O)Nc1noc(N[NH3+])n1: N; 825.5
CC(=O)Nc1noc([NH2+]N)n1: N; 770.7

## CC(=O)Nc1occ2ccc(C(F)(F)F)cc12

CC(=[OH+])Nc1occ2ccc(C(F)(F)F)cc12: O; 873.4

## CC(=O)Nc1scnc1C(C)=O

CC(=O)Nc1sc[nH+]c1C(C)=O: N; 906.7
CC(=O)c1ncsc1NC(C)=[OH+]: O; 867.3
CC(=O)Nc1scnc1C(C)=[OH+]: O; 866.4

## CC(=O)Nc1snnc1CF

CC(=O)Nc1s[nH+]nc1CF: N; 911.6
CC(=O)Nc1sn[nH+]c1CF: N; 897.0
CC(=[OH+])Nc1snnc1CF: O; 835.2